## Calculated bond dissociation enthalpies (isolated molecules, 298.15 K, some bonds left out, ±0.6 kcal/mol)

### CC(=O)OCNC(=O)C(CO)CN(C)C

| bond | radicals formed | bond dissociation enthalpy (kcal/mol) |
| --- | --- | --- |
| N-H | CC(=O)OC[N]C(=O)C(CO)CN(C)C + hydrogen atom, [H] | 115.2 |
| O-H | CC(=O)OCNC(=O)C(C[O])CN(C)C + hydrogen atom, [H] | 107.5 |
| C-N | CC(=O)OC[NH] + CN(C)CC([C]=O)CO | 102.0 |
| C-N | [CH2]OC(C)=O + CN(C)CC(CO)C([NH])=O | 101.2 |
| C-O | acetyl radical, C[C]=O + CN(C)CC(CO)C(=O)NC[O] | 100.2 |
| C-H | [CH2]C(=O)OCNC(=O)C(CO)CN(C)C + hydrogen atom, [H] | 98.5 |
| C-O | [CH2]C(CN(C)C)C(=O)NCOC(C)=O + hydroxyl radical, [OH] | 97.2 |
| C-H | CC(=O)O[CH]NC(=O)C(CO)CN(C)C + hydrogen atom, [H] | 97.2 |
| C-H | CC(=O)OCNC(=O)C([CH]O)CN(C)C + hydrogen atom, [H] | 95.1 |
| C-C | methyl radical, [CH3] + CN(C)CC(CO)C(=O)NCO[C]=O | 94.4 |
| C-H | [CH2]N(C)CC(CO)C(=O)NCOC(C)=O + hydrogen atom, [H] | 94.1 |
| C-H | CC(=O)OCNC(=O)C([CH]N(C)C)CO + hydrogen atom, [H] | 93.0 |
| C-H | CC(=O)OCNC(=O)[C](CO)CN(C)C + hydrogen atom, [H] | 92.4 |
| C-C | CC(=O)OCN[C]=O + CN(C)C[CH]CO | 90.4 |
| C-O | CC([O])=O + [CH2]NC(=O)C(CO)CN(C)C | 85.1 |
| C-C | CC(=O)OCNC(=O)[CH]CN(C)C + [CH2]O | 83.3 |
| C-N | [CH2]C(CO)C(=O)NCOC(C)=O + C[N]C | 82.8 |
| C-C | CC(=O)OCNC(=O)[CH]CO + [CH2]N(C)C | 79.6 |
| C-N | C[N]CC(CO)C(=O)NCOC(C)=O + methyl radical, [CH3] | 78.8 |

### CC(=O)OCNC(=O)C(S)CC(C)(C)C

| bond | radicals formed | bond dissociation enthalpy (kcal/mol) |
| --- | --- | --- |
| N-H | CC(=O)OC[N]C(=O)C(S)CC(C)(C)C + hydrogen atom, [H] | 111.2 |
| C-H | [CH2]C(C)(C)CC(S)C(=O)NCOC(C)=O + hydrogen atom, [H] | 102.7 |
| C-H | [CH2]C(=O)OCNC(=O)C(S)CC(C)(C)C + hydrogen atom, [H] | 101.5 |
| C-O | acetyl radical, C[C]=O + CC(C)(C)CC(S)C(=O)NC[O] | 101.4 |
| C-N | CC(=O)OC[NH] + CC(C)(C)CC(S)[C]=O | 100.1 |
| C-N | [CH2]OC(C)=O + CC(C)(C)CC(S)C([NH])=O | 99.8 |
| C-H | CC(=O)OCNC(=O)C(S)[CH]C(C)(C)C + hydrogen atom, [H] | 98.3 |
| C-H | CC(=O)O[CH]NC(=O)C(S)CC(C)(C)C + hydrogen atom, [H] | 98.1 |
| C-C | methyl radical, [CH3] + CC(C)(C)CC(S)C(=O)NCO[C]=O | 95.2 |
| S-H | CC(=O)OCNC(=O)C([S])CC(C)(C)C + hydrogen atom, [H] | 87.7 |
| C-C | [CH2]C(S)C(=O)NCOC(C)=O + tert-butyl radical, C[C](C)C | 87.1 |
| C-O | CC([O])=O + [CH2]NC(=O)C(S)CC(C)(C)C | 86.1 |
| C-C | C[C](C)CC(S)C(=O)NCOC(C)=O + methyl radical, [CH3] | 85.0 |
| C-H | CC(=O)OCNC(=O)[C](S)CC(C)(C)C + hydrogen atom, [H] | 83.2 |
| C-C | CC(=O)OCN[C]=O + CC(C)(C)C[CH]S | 81.2 |
| C-C | CC(=O)OCNC(=O)[CH]S + [CH2]C(C)(C)C | 74.1 |

### CC(=O)OCNC(=O)C(S)CN(C)C

| bond | radicals formed | bond dissociation enthalpy (kcal/mol) |
| --- | --- | --- |
| N-H | CC(=O)OC[N]C(=O)C(S)CN(C)C + hydrogen atom, [H] | 115.3 |
| C-N | CC(=O)OC[NH] + CN(C)CC(S)[C]=O | 102.7 |
| C-N | [CH2]OC(C)=O + CN(C)CC(S)C([NH])=O | 102.3 |
| C-H | CC(=O)O[CH]NC(=O)C(S)CN(C)C + hydrogen atom, [H] | 101.3 |
| C-O | acetyl radical, C[C]=O + CN(C)CC(S)C(=O)NC[O] | 101.3 |
| C-H | [CH2]C(=O)OCNC(=O)C(S)CN(C)C + hydrogen atom, [H] | 98.5 |
| C-C | methyl radical, [CH3] + CN(C)CC(S)C(=O)NCO[C]=O | 94.6 |
| C-H | [CH2]N(C)CC(S)C(=O)NCOC(C)=O + hydrogen atom, [H] | 94.3 |
| C-H | CC(=O)OCNC(=O)C(S)[CH]N(C)C + hydrogen atom, [H] | 93.1 |
| S-H | CC(=O)OCNC(=O)C([S])CN(C)C + hydrogen atom, [H] | 89.7 |
| C-O | CC([O])=O + [CH2]NC(=O)C(S)CN(C)C | 86.1 |
| C-N | [CH2]C(S)C(=O)NCOC(C)=O + C[N]C | 83.1 |
| C-H | CC(=O)OCNC(=O)[C](S)CN(C)C + hydrogen atom, [H] | 82.5 |
| C-C | CC(=O)OCN[C]=O + CN(C)C[CH]S | 82.0 |
| C-N | C[N]CC(S)C(=O)NCOC(C)=O + methyl radical, [CH3] | 79.1 |
| C-C | CC(=O)OCNC(=O)[CH]S + [CH2]N(C)C | 68.7 |
| C-S | CC(=O)OCNC(=O)[CH]CN(C)C + sulfanyl radical, [SH] | 68.5 |

### CC(C(=O)NCC#N)c1ccccc1

| bond | radicals formed | bond dissociation enthalpy (kcal/mol) |
| --- | --- | --- |
| C-H | CC(C(=O)NCC#N)c1cc[c]cc1 + hydrogen atom, [H] | 113.1 |
| C-H | CC(C(=O)NCC#N)c1c[c]ccc1 + hydrogen atom, [H] | 112.8 |
| C-H | CC(C(=O)NCC#N)c1[c]cccc1 + hydrogen atom, [H] | 112.7 |
| C-C | [CH2]NC(=O)C(C)c1ccccc1 + [C]#N | 110.7 |
| N-H | CC(C(=O)[N]CC#N)c1ccccc1 + hydrogen atom, [H] | 108.6 |
| C-H | [CH2]C(C(=O)NCC#N)c1ccccc1 + hydrogen atom, [H] | 102.1 |
| C-N | CC([C]=O)c1ccccc1 + N#CC[NH] | 98.3 |
| C-C | C[CH]C(=O)NCC#N + phenyl radical, [c]1ccccc1 | 96.5 |
| C-H | C[C](C(=O)NCC#N)c1ccccc1 + hydrogen atom, [H] | 86.9 |
| C-N | CC(C([NH])=O)c1ccccc1 + [CH2]C#N | 86.3 |
| C-H | CC(C(=O)N[CH]C#N)c1ccccc1 + hydrogen atom, [H] | 84.7 |
| C-C | methyl radical, [CH3] + N#CCNC(=O)[CH]c1ccccc1 | 78.2 |
| C-C | C[CH]c1ccccc1 + N#CCN[C]=O | 77.4 |

### CC(C)(C)C(CC(F)(F)F)C(=O)NCCO

| bond | radicals formed | bond dissociation enthalpy (kcal/mol) |
| --- | --- | --- |
| C-F | CC(C)(C)C(C[C](F)F)C(=O)NCCO + fluorine atom, [F] | 127.4 |
| N-H | CC(C)(C)C(CC(F)(F)F)C(=O)[N]CCO + hydrogen atom, [H] | 108.2 |
| O-H | CC(C)(C)C(CC(F)(F)F)C(=O)NCC[O] + hydrogen atom, [H] | 105.9 |
| C-H | CC(C)(C)C([CH]C(F)(F)F)C(=O)NCCO + hydrogen atom, [H] | 102.3 |
| C-H | [CH2]C(C)(C)C(CC(F)(F)F)C(=O)NCCO + hydrogen atom, [H] | 102.1 |
| C-C | [CH2]C(C(=O)NCCO)C(C)(C)C + F[C](F)F | 101.1 |
| C-N | CC(C)(C)C(CC(F)(F)F)C([NH])=O + [CH2]CO | 99.3 |
| C-N | CC(C)(C)C([C]=O)CC(F)(F)F + [NH]CCO | 98.8 |
| C-H | CC(C)(C)[C](CC(F)(F)F)C(=O)NCCO + hydrogen atom, [H] | 98.5 |
| C-O | [CH2]CNC(=O)C(CC(F)(F)F)C(C)(C)C + hydroxyl radical, [OH] | 96.5 |
| C-H | CC(C)(C)C(CC(F)(F)F)C(=O)N[CH]CO + hydrogen atom, [H] | 94.1 |
| C-H | CC(C)(C)C(CC(F)(F)F)C(=O)NC[CH]O + hydrogen atom, [H] | 92.3 |
| C-C | CC(C)(C)[CH]CC(F)(F)F + O=[C]NCCO | 87.7 |
| C-C | CC(C)(C)[CH]C(=O)NCCO + [CH2]C(F)(F)F | 86.3 |
| C-C | methyl radical, [CH3] + C[C](C)C(CC(F)(F)F)C(=O)NCCO | 86.0 |
| C-C | [CH2]NC(=O)C(CC(F)(F)F)C(C)(C)C + [CH2]O | 82.4 |
| C-C | tert-butyl radical, C[C](C)C + O=C([CH]CC(F)(F)F)NCCO | 80.5 |

### CC(C)(C)C(C[N+](=O)[O-])C(=O)NCC=O

| bond | radicals formed | bond dissociation enthalpy (kcal/mol) |
| --- | --- | --- |
| N-H | CC(C)(C)C(C[N+](=O)[O-])C(=O)[N]CC=O + hydrogen atom, [H] | 110.7 |
| C-H | [CH2]C(C)(C)C(C[N+](=O)[O-])C(=O)NCC=O + hydrogen atom, [H] | 101.9 |
| C-N | CC(C)(C)C([C]=O)C[N+](=O)[O-] + [NH]CC=O | 99.2 |
| C-H | CC(C)(C)C([CH][N+](=O)[O-])C(=O)NCC=O + hydrogen atom, [H] | 96.8 |
| C-H | CC(C)(C)[C](C[N+](=O)[O-])C(=O)NCC=O + hydrogen atom, [H] | 95.4 |
| C-H | CC(C)(C)C(C[N+](=O)[O-])C(=O)NC[C]=O + hydrogen atom, [H] | 91.1 |
| C-N | CC(C)(C)C(C[N+](=O)[O-])C([NH])=O + [CH2]C=O | 90.6 |
| C-C | CC(C)(C)[CH]C[N+](=O)[O-] + O=[C]NCC=O | 87.2 |
| C-C | methyl radical, [CH3] + C[C](C)C(C[N+](=O)[O-])C(=O)NCC=O | 85.0 |
| C-C | CC(C)(C)[CH]C(=O)NCC=O + [CH2][N+](=O)[O-] | 84.4 |
| C-C | tert-butyl radical, C[C](C)C + O=CCNC(=O)[CH]C[N+](=O)[O-] | 81.8 |
| C-H | CC(C)(C)C(C[N+](=O)[O-])C(=O)N[CH]C=O + hydrogen atom, [H] | 80.5 |
| C-C | [CH2]NC(=O)C(C[N+](=O)[O-])C(C)(C)C + formyl radical, [CH]=O | 77.9 |